Calculated conformers (isolated molecules, atoms numbered as in the SMILES, hydrogens last, machine-learned potential, ±0.4 kJ/mol)

COC(=O)[C@H]1CCCS[C@H]2CCCC[C@H]21:

conformer: shape | ΔE (kJ/mol)
1: C1-O2-C3-O4 -1°; O2-C3-C5-C6 164°; S9 on C10 axial; C5 on C15 equatorial | 0.0
2: C1-O2-C3-O4 1°; O2-C3-C5-C6 -19°; S9 on C10 axial; C5 on C15 equatorial | 4.3
3: C1-O2-C3-O4 -1°; O2-C3-C5-C6 168° | 20.1

COC(=O)[C@H]1CCCS[C@H]2CCCC[C@@H]21:

1: C1-O2-C3-O4 0°; O2-C3-C5-C6 -64°; S9 on C10 equatorial; C5 on C15 equatorial | 0.0
2: C1-O2-C3-O4 0°; O2-C3-C5-C6 117°; S9 on C10 equatorial; C5 on C15 equatorial | 0.4
3: C1-O2-C3-O4 1°; O2-C3-C5-C6 104°; S9 on C10 equatorial; C5 on C15 equatorial | 0.7
4: C1-O2-C3-O4 1°; O2-C3-C5-C6 93°; S9 on C10 equatorial; C5 on C15 equatorial | 6.4

COC(=O)[C@H]1CCCS[C@@H]2CCCC[C@H]21:

1: C1-O2-C3-O4 -1°; O2-C3-C5-C6 169°; S9 on C10 equatorial; C5 on C15 equatorial | 0.0
2: C1-O2-C3-O4 1°; O2-C3-C5-C6 -23°; S9 on C10 equatorial; C5 on C15 equatorial | 6.4
3: C1-O2-C3-O4 -1°; O2-C3-C5-C6 169°; S9 on C10 equatorial; C5 on C15 equatorial | 11.7
4: C1-O2-C3-O4 0°; O2-C3-C5-C6 -68°; S9 on C10 equatorial; C5 on C15 equatorial | 18.4

Cc1ccc([C@H]2CC[C@H](F)C2=O)cc1:

conformer: shape; ΔE (kJ/mol)
1: C4-C5-C6-C7 5°; 0.0
2: C4-C5-C6-C7 -6°; 2.1
3: C4-C5-C6-C7 -112°; 5.0

Cc1ccc([C@H]2CC[C@@H](F)C2=O)cc1:

1: C4-C5-C6-C7 -66°; 0.0
2: C4-C5-C6-C7 -9°; 3.1
3: C4-C5-C6-C7 177°; 3.2

COc1ccc([P@H]CC(F)F)cc1:

conformer: shape | ΔE (kJ/mol)
1: C1-O2-C3-C4 0°; C5-C6-P7-C8 88°; C6-P7-C8-C9 -46°; P7-C8-C9-F10 -62° | 0.0
2: C1-O2-C3-C4 -180°; C5-C6-P7-C8 -105°; C6-P7-C8-C9 -179°; P7-C8-C9-F10 -179° | 4.8
3: C1-O2-C3-C4 -178°; C5-C6-P7-C8 66°; C6-P7-C8-C9 69°; P7-C8-C9-F10 179° | 5.1
4: C1-O2-C3-C4 180°; C5-C6-P7-C8 -108°; C6-P7-C8-C9 68°; P7-C8-C9-F10 180° | 6.1
5: C1-O2-C3-C4 -178°; C5-C6-P7-C8 -103°; C6-P7-C8-C9 92°; P7-C8-C9-F10 -63° | 6.1